Calculated positions (Å), a relaxed molecule. Atoms in the order of the SMILES, hydrogens last

C[S@@](=O)C/C(O)=C/c1ccc(F)cc1

25
C[S@@](=O)C/C(O)=C/c1ccc(F)cc1
C -2.514 -1.965 -1.233
S -3.566 -1.326 0.068
O -3.229 -2.097 1.307
C -2.742 0.280 0.298
C -1.280 0.139 0.573
O -0.953 -0.688 1.596
C -0.362 0.809 -0.147
C 1.093 0.803 -0.015
C 1.834 1.561 -0.932
C 3.221 1.609 -0.887
C 3.870 0.884 0.094
F 5.212 0.919 0.148
C 3.181 0.126 1.022
C 1.794 0.087 0.968
H -2.857 -2.976 -1.437
H -2.633 -1.343 -2.119
H -1.480 -1.969 -0.897
H -3.270 0.701 1.156
H -2.935 0.893 -0.581
H -1.708 -1.288 1.766
H -0.758 1.450 -0.924
H 1.313 2.124 -1.694
H 3.792 2.191 -1.594
H 3.727 -0.422 1.775
H 1.250 -0.500 1.689

Bonds of each atom but hydrogen, with their lengths:
C1: S2 1.791, H15 1.087, H16 1.089, H17 1.087
S2: C1 1.791, O3 1.498, C4 1.820
O3: S2 1.498
C4: S2 1.820, C5 1.494, H18 1.092, H19 1.089
C5: C4 1.494, O6 1.356, C7 1.345
O6: C5 1.356, H20 0.979
C7: C5 1.345, C8 1.461, H21 1.082
C8: C7 1.461, C9 1.402, C14 1.404
C9: C8 1.402, C10 1.389, H22 1.081
C10: C9 1.389, C11 1.382, H23 1.079
C11: C10 1.382, F12 1.344, C13 1.382
F12: C11 1.344
C13: C11 1.382, C14 1.389, H24 1.080
C14: C8 1.404, C13 1.389, H25 1.077

Double bonds: S2=O3, C5=C7
Aromatic bonds: C8:C9, C8:C14, C9:C10, C10:C11, C11:C13, C13:C14

C5=C7 Z: O6 and C8 on the same side